A molecule relaxed and distorted: computed positions (bohr); atoms in the order of the SMILES, hydrogens last

# N#CCOC(=N)CB(O)O

Relaxed:
atom x y z
N1 1.989 0.988 -6.376
C2 0.702 1.912 -4.872
C3 -0.850 3.168 -2.944
O4 -0.458 2.091 -0.515
C5 -1.679 -0.160 -0.095
N6 -3.026 -1.092 -1.832
C7 -1.090 -1.129 2.486
B8 1.814 -1.736 2.950
O9 2.364 -3.659 4.557
O10 3.725 -0.403 1.878
H11 -0.268 5.129 -2.786
H12 -2.828 3.041 -3.482
H13 -3.813 -2.744 -1.266
H14 -1.621 0.330 3.853
H15 -2.236 -2.788 2.880
H16 4.155 -3.862 4.773
H17 3.115 0.914 0.789

0.0595 hartree higher:
atom x y z
N1 1.984 0.961 -6.294
C2 0.668 1.913 -4.883
C3 -0.720 3.187 -2.925
O4 -0.434 2.070 -0.463
C5 -1.698 -0.144 -0.034
N6 -2.992 -1.088 -1.737
C7 -1.107 -1.049 2.474
B8 1.899 -1.788 3.046
O9 2.284 -3.611 4.581
O10 3.716 -0.554 2.039
H11 -0.314 4.923 -2.793
H12 -2.840 2.949 -3.468
H13 -3.767 -2.769 -1.448
H14 -1.569 0.282 3.832
H15 -2.254 -2.853 2.845
H16 4.020 -3.915 4.770
H17 3.111 1.077 0.887